Heats of reaction (computed, isolated molecules, 298.15 K, from a machine-learned potential, ±2 kJ/mol):

reaction	type	ΔH (kJ/mol)
CC(C)CC(O)=S + chlorine (ClCl) -> CC(C)C(Cl)C(O)=S + hydrogen chloride (Cl)	chlorination of a saturated carbon	-113
CC(C)CC=S + methane (C) -> C=S + CCC(C)C	exchange of groups with methane	37
CC(F)=S + methane (C) -> ethane (CC) + FC=S	exchange of groups with methane	43
CC([SiH3])=S + chlorine (ClCl) -> [SiH3]C(=S)CCl + hydrogen chloride (Cl)	chlorination of a saturated carbon	-111
CCC(=S)CC#N + chlorine (ClCl) -> CCC(=S)C(Cl)C#N + hydrogen chloride (Cl)	chlorination of a saturated carbon	-92